## Calculated conformers (gas phase, atoms numbered as in the SMILES, hydrogens last, from a machine-learned potential, ±0.4 kJ/mol)

### FC(F)(F)c1cccc(C2CC2)c1Cl

conformer: shape, ΔE (kJ/mol)
- 1: F1-C2-C5-C6 0°; C8-C9-C10-C11 100°, 0.00
- 2: F1-C2-C5-C6 0°; C8-C9-C10-C11 143°, 12.75

### [SiH3]C[C@H]1CO1

- 1: Si1-C2-C3-C4 91°, 0.00
- 2: Si1-C2-C3-C4 -140°, 1.84

### CSCC(=O)SCc1cccs1

- 1: C1-S2-C3-C4 -64°; S2-C3-C4-O5 90°; C3-C4-S6-C7 171°; C4-S6-C7-C8 -79°; S6-C7-C8-C9 99°, 0.00
- 2: C1-S2-C3-C4 70°; S2-C3-C4-O5 -82°; C3-C4-S6-C7 -177°; C4-S6-C7-C8 -88°; S6-C7-C8-C9 -103°, 1.61
- 3: C1-S2-C3-C4 -61°; S2-C3-C4-O5 -67°; C3-C4-S6-C7 -168°; C4-S6-C7-C8 79°; S6-C7-C8-C9 -94°, 2.52
- 4: C1-S2-C3-C4 -66°; S2-C3-C4-O5 -69°; C3-C4-S6-C7 -175°; C4-S6-C7-C8 87°; S6-C7-C8-C9 100°, 3.51
- 5: C1-S2-C3-C4 70°; S2-C3-C4-O5 -85°; C3-C4-S6-C7 -175°; C4-S6-C7-C8 -178°; S6-C7-C8-C9 -89°, 5.90

### CC(=O)OC(=O)C(=O)C(F)(F)F

- 1: C1-C2-O4-C5 -171°; C2-O4-C5-O6 -152°; O4-C5-C7-O8 57°; C5-C7-C9-F10 151°, 0.00
- 2: C1-C2-O4-C5 155°; C2-O4-C5-O6 -26°; O4-C5-C7-O8 -9°; C5-C7-C9-F10 -177°, 8.17
- 3: C1-C2-O4-C5 -78°; C2-O4-C5-O6 0°; O4-C5-C7-O8 -2°; C5-C7-C9-F10 -59°, 10.50
- 4: C1-C2-O4-C5 -180°; C2-O4-C5-O6 0°; O4-C5-C7-O8 0°; C5-C7-C9-F10 180°, 11.76

### C[C@H](c1cc([C@H](N)N(C)C)ccc1N)[C@H]1CCN[C@H]2CCCS[C@H]12

- 1: C1-C2-C3-C4 -56°; C4-C5-C6-N7 -149°; C5-C6-N7-H31 176°; C5-C6-N8-C9 -70°; C12-C13-N14-H41 -146°, 0.00
- 2: C1-C2-C3-C4 -65°; C4-C5-C6-N7 -149°; C5-C6-N7-H31 176°; C5-C6-N8-C9 -70°; C12-C13-N14-H41 153°, 1.24
- 3: C1-C2-C3-C4 -35°; C4-C5-C6-N7 -136°; C5-C6-N7-H31 -167°; C5-C6-N8-C9 -67°; C12-C13-N14-H41 33°, 1.27
- 4: C1-C2-C3-C4 -38°; C4-C5-C6-N7 50°; C5-C6-N7-H31 -167°; C5-C6-N8-C9 -65°; C12-C13-N14-H41 -18°, 3.82
- 5: C1-C2-C3-C4 -66°; C4-C5-C6-N7 37°; C5-C6-N7-H31 56°; C5-C6-N8-C9 -70°; C12-C13-N14-H41 -147°, 12.42

### C[C@H](c1cc([C@H](N)N(C)C)ccc1N)[C@@H]1CCN[C@H]2CCCS[C@H]12

- 1: C1-C2-C3-C4 -26°; C4-C5-C6-N7 37°; C5-C6-N7-H31 175°; C5-C6-N8-C9 -69°; C12-C13-N14-H41 25°, 0.00
- 2: C1-C2-C3-C4 -96°; C4-C5-C6-N7 69°; C5-C6-N7-H31 -57°; C5-C6-N8-C9 -178°; C12-C13-N14-H41 20°, 0.41
- 3: C1-C2-C3-C4 -81°; C4-C5-C6-N7 44°; C5-C6-N7-H31 -168°; C5-C6-N8-C9 57°; C12-C13-N14-H41 -14°, 2.59
- 4: C1-C2-C3-C4 -75°; C4-C5-C6-N7 -166°; C5-C6-N7-H31 169°; C5-C6-N8-C9 62°; C12-C13-N14-H41 -135°, 2.69
- 5: C1-C2-C3-C4 -24°; C4-C5-C6-N7 17°; C5-C6-N7-H31 53°; C5-C6-N8-C9 -171°; C12-C13-N14-H41 150°, 6.99